Calculated enthalpies of isomers of C7H5F3O2 (isolated molecules, 298.15 K, ±0.2 kcal/mol)

| isomer | relative enthalpy (kcal/mol) |
| --- | --- |
| C#C[C@H]1C[C@@H](C(F)(F)F)C(=O)O1 | 0.7 |
| C#C[C@H]1C[C@H](C(F)(F)F)C(=O)O1 | 0.0 |